# Calculated reaction enthalpies from bond strengths (gas phase, 298.15 K, bond dissociation enthalpies in kcal/mol, ±0.5 kcal/mol)

CCC[SiH3] + hydrogen ([H][H]) -> C[SiH3] + ethane (CC): ΔH -12.6 kcal/mol
  broken: C-C in CCC[SiH3] 85.8, H-H in hydrogen ([H][H]) 104.1
  formed: C-H in C[SiH3] 101.5, C-H in ethane (CC) 101.0

CCCCc1cccc(Br)c1 + hydrogen peroxide (OO) -> CCC(O)Cc1cccc(Br)c1 + water (O): ΔH -66.4 kcal/mol
  broken: C-H in CCCCc1cccc(Br)c1 99.3, O-O in hydrogen peroxide (OO) 50.1
  formed: C-O in CCC(O)Cc1cccc(Br)c1 97.2, H-O in water (O) 118.6